Electron affinities of radicals, calculated (isolated molecules, 298.15 K, ±0.5 kcal/mol)

radical: anion, electron affinity (kcal/mol)
- [CH2]C(=O)OC1CC([N+](=O)[O-])C(=O)O1: [CH2-]C(=O)OC1CC([N+](=O)[O-])C(=O)O1, 63.5
- CSCC=CC(=O)[CH]Cl: CSCC=CC(=O)[CH-]Cl, 53.5
- CSC1COCCC1[O]: CSC1COCCC1[O-], 56.2